**Bond dissociation enthalpy by substituent (computed, gas phase, 298.15 K, ±2 kJ/mol)**

substituent     molecule          product                    bond dissociation enthalpy (kJ/mol)
benzyl          COCCCc1ccccc1     CO[CH]CCc1ccccc1 + [H]     399.1
acetyl          COCCC(C)=O        CO[CH]CC(C)=O + [H]        396.6
methyl          CCCOC             CC[CH]OC + [H]             398.7
vinyl           C=CCCOC           C=CC[CH]OC + [H]           398.2
ethynyl         C#CCCOC           C#CC[CH]OC + [H]           401.8
silyl           COCC[SiH3]        CO[CH]C[SiH3] + [H]        393.4
cyclopropyl     COCCC1CC1         CO[CH]CC1CC1 + [H]         399.4
propargyl       C#CCCCOC          C#CCC[CH]OC + [H]          399.2
mercapto        COCCS             CO[CH]CS + [H]             392.5
nitro           COCC[N+](=O)[O-]  CO[CH]C[N+](=O)[O-] + [H]  392.6
2-hydroxyethyl  COCCCCO           CO[CH]CCCO + [H]           400.2
aminomethyl     COCCCN            CO[CH]CCN + [H]            397.0

substituent    molecule                      product                               bond dissociation enthalpy (kJ/mol)
fluoro         O=C(NCc1ccccc1)c1cccc(F)c1    O=C(NCc1ccccc1)c1[c]c(F)ccc1 + [H]    475.1
formyl         O=Cc1cccc(C(=O)NCc2ccccc2)c1  O=Cc1[c]c(C(=O)NCc2ccccc2)ccc1 + [H]  467.0
cyano          N#Cc1cccc(C(=O)NCc2ccccc2)c1  N#Cc1[c]c(C(=O)NCc2ccccc2)ccc1 + [H]  471.0
methylthio     CSc1cccc(C(=O)NCc2ccccc2)c1   CSc1[c]c(C(=O)NCc2ccccc2)ccc1 + [H]   464.0
hydroxy        O=C(NCc1ccccc1)c1cccc(O)c1    O=C(NCc1ccccc1)c1[c]c(O)ccc1 + [H]    471.4
aminomethyl    NCc1cccc(C(=O)NCc2ccccc2)c1   NCc1[c]c(C(=O)NCc2ccccc2)ccc1 + [H]   465.7
ethynyl        C#Cc1cccc(C(=O)NCc2ccccc2)c1  C#Cc1[c]c(C(=O)NCc2ccccc2)ccc1 + [H]  468.5
H              O=C(NCc1ccccc1)c1ccccc1       O=C(NCc1ccccc1)c1[c]cccc1 + [H]       463.1
mercapto       O=C(NCc1ccccc1)c1cccc(S)c1    O=C(NCc1ccccc1)c1[c]c(S)ccc1 + [H]    467.5
bromo          O=C(NCc1ccccc1)c1cccc(Br)c1   O=C(NCc1ccccc1)c1[c]c(Br)ccc1 + [H]   468.7
chloro         O=C(NCc1ccccc1)c1cccc(Cl)c1   O=C(NCc1ccccc1)c1[c]c(Cl)ccc1 + [H]   470.8
hydroxymethyl  O=C(NCc1ccccc1)c1cccc(CO)c1   O=C(NCc1ccccc1)c1[c]c(CO)ccc1 + [H]   464.4

substituent      molecule                product                          bond dissociation enthalpy (kJ/mol)
4-aminophenyl    Nc1ccc(CC(=S)OCCCl)cc1  Nc1ccc(CC([O])=S)cc1 + [CH2]CCl  257.1
cyano            N#CCC(=S)OCCCl          N#CCC([O])=S + [CH2]CCl          265.6
H                CC(=S)OCCCl             CC([O])=S + [CH2]CCl             263.4
tert-butyl       CC(C)(C)CC(=S)OCCCl     CC(C)(C)CC([O])=S + [CH2]CCl     264.3
trifluoromethyl  FC(F)(F)CC(=S)OCCCl     [O]C(=S)CC(F)(F)F + [CH2]CCl     269.8
methoxymethyl    COCCC(=S)OCCCl          COCCC([O])=S + [CH2]CCl          266.0
allyl            C=CCCC(=S)OCCCl         C=CCCC([O])=S + [CH2]CCl         266.3